Calculated electron affinities of radicals (isolated molecules, 298.15 K, ±3 kJ/mol)

radical,anion,electron affinity (kJ/mol)
O=CC1=C[N]C=C1,O=Cc1cc[n-]c1,295
O=CC1=C(Cl)[N]C=C1,O=Cc1cc[n-]c1Cl,312
O=Cc1ccc(Oc2nnc(C(=O)[N]c3cccnc3)s2)cc1,O=Cc1ccc(Oc2nnc(C(=O)[N-]c3cccnc3)s2)cc1,364
O=Cc1cccc(CCCC2=C3OC(O)NCCC3=N[N]2)c1,O=Cc1cccc(CCCc2[n-]nc3c2OC(O)NCC3)c1,283
[O]C1NCCc2n[nH]c(CCCc3cccc(C=O)c3)c2O1,O=Cc1cccc(CCCc2[nH]nc3c2OC([O-])NCC3)c1,325
O=Cc1cccc(C[N]C2CCCc3nnccc32)c1,O=Cc1cccc(C[N-]C2CCCc3nnccc32)c1,197
[O]B(O)CC(c1ccccc1C=O)C1CCCSC1,O=Cc1ccccc1C(CB([O-])O)C1CCCSC1,337